**Enthalpies of isomers of C9H12F2O, calculated (isolated molecules, 298.15 K, from a machine-learned potential, ±2 kJ/mol)**

| isomer | enthalpy above the lowest of these (kJ/mol) |
| --- | --- |
| C=CC[C@H]1CC[C@H](C(F)F)C1=O | 0 |
| OCC/C=C/C=C/C=C/C(F)F | 104 |
| C=C(C)C(=C)CO/C=C/C(F)F | 142 |
| C=C[C@H](O/C=C/C(=C)C)C(F)F | 147 |
| COC/C=C/C=C/C=C/C(F)F | 148 |
| C=C/C=C/CO[C@H](C=C)C(F)F | 168 |